## Electron affinities of radicals (calculated, isolated molecules, 298.15 K, ±0.019 eV)

radical	anion	electron affinity (eV)
CS(=O)[CH]C(=O)S	CS(=O)[CH-]C(=O)S	2.935
CS(=O)CC(=O)[S]	CS(=O)CC(=O)[S-]	3.379
[C]#CC(C)(O)OC	[C-]#CC(C)(O)OC	3.370
C#CC(C)([O])OC	C#CC(C)([O-])OC	2.794